Computed geometry (isolated molecules, Å, at the energy minimum):

37
C13H14Cl2FN3O4
H -3.942 1.040 -1.227
O -1.825 2.821 0.070
H 1.649 0.813 -2.608
C 0.767 -2.416 2.363
H -0.118 -1.199 -1.433
C -0.793 0.766 -1.805
H -2.403 5.303 -0.549
H 0.415 -1.422 2.591
H -3.037 1.715 -2.601
C -2.993 1.463 -1.544
H -0.288 -0.576 0.838
C 1.737 -4.848 1.903
N 0.334 -3.397 3.146
Cl 2.472 0.418 2.057
C 1.867 -0.308 0.517
C 0.397 0.038 0.266
H 1.994 -0.906 -2.334
Cl 4.224 -0.031 -0.930
C 1.634 0.010 -1.876
C -2.705 2.715 -0.741
C 0.238 -0.185 -1.259
H 3.036 -1.939 0.054
H -3.498 4.739 0.725
C 2.520 0.387 -0.701
O -0.599 1.669 -2.572
C 1.669 -2.659 1.315
F 2.450 1.732 -0.504
C 0.811 -4.621 2.909
H 2.147 -5.834 1.734
H 0.227 1.081 0.525
C -3.391 4.904 -0.343
O -3.580 3.671 -1.055
O -2.007 0.481 -1.283
N 2.125 -1.698 0.420
H -4.162 5.570 -0.710
N 2.168 -3.876 1.102
H 0.460 -5.423 3.542
SMILES: COC(=O)COC(=O)[C@H]1C[C@](F)(Cl)[C@](Cl)(Nc2cnccn2)C1

37
C13H14Cl2FN3O4
C 0.718 -1.185 -1.251
H -2.252 3.755 0.283
C -2.616 -0.621 0.172
Cl 0.262 -1.401 -3.982
C 2.929 -0.356 -0.556
H -1.454 3.907 1.860
H 5.858 -0.078 1.758
C -3.045 1.824 1.851
H -3.336 0.202 3.192
C -1.526 -1.497 -0.386
F -0.517 0.422 -2.408
H -2.437 -1.094 -2.342
C 3.791 -0.624 1.514
H -1.627 -2.480 0.072
H 0.291 -1.350 0.875
H -0.543 3.266 0.461
C 5.017 -0.155 1.085
O -2.518 -0.555 1.516
H -4.426 0.225 1.788
O -3.454 -0.033 -0.458
C -3.402 0.377 2.122
H 2.151 -0.349 -2.420
C -0.306 -0.934 -2.378
C -1.579 -1.612 -1.920
H -0.195 0.168 0.121
N 5.214 0.222 -0.189
N 1.872 -0.400 -1.450
H 3.641 -0.931 2.540
Cl 1.105 -2.977 -1.257
C -0.135 -0.911 -0.017
O -1.862 1.963 1.251
O -3.761 2.731 2.181
H -1.581 -2.648 -2.241
H 4.318 0.419 -2.032
N 2.734 -0.731 0.698
C -1.510 3.321 0.947
C 4.178 0.121 -0.999
SMILES: COC(=O)COC(=O)[C@@H]1C[C@](Cl)(Nc2cnccn2)[C@@](F)(Cl)C1

37
C14H19N3S
C 2.054 0.304 2.425
C -0.347 0.951 0.918
C -0.421 -0.026 -0.257
H -0.975 -4.909 -2.676
H 2.957 -0.290 2.558
H -3.863 -1.841 -1.600
H -1.140 1.389 -1.700
H 0.763 -0.951 3.596
N -1.655 -0.805 -0.169
H 2.048 1.084 3.202
H -0.346 -0.013 -2.406
C 1.086 2.477 -0.497
C -2.917 -2.361 -1.638
H -1.186 1.652 0.818
N 2.084 0.887 1.085
H -0.544 1.040 3.047
N 3.336 3.822 -0.540
H -1.328 -0.361 2.324
H 0.263 3.190 -0.582
C 1.013 1.491 -1.668
H 0.875 -1.410 1.905
H -3.466 -4.102 -2.892
C -0.439 0.265 2.282
H 1.863 0.811 -1.612
C 0.812 -0.556 2.581
C 0.948 1.770 0.860
H -2.476 -0.217 -0.221
H 0.886 2.546 1.640
H 1.083 2.036 -2.608
C -1.420 -4.036 -2.232
C -2.701 -3.587 -2.331
C 2.332 3.248 -0.534
H 2.944 1.409 0.965
H 0.410 -0.728 -0.167
S -0.455 -2.977 -1.275
C -0.289 0.707 -1.590
C -1.789 -1.907 -1.010
SMILES: N#C[C@H]1CC[C@H](Nc2cccs2)[C@H]2CCCN[C@H]21

37
C14H19N3S
C 0.209 0.862 -0.875
S -2.766 -1.588 -1.880
H 0.345 0.182 3.624
H -0.427 -1.915 2.617
H 1.855 0.420 0.411
H 1.068 -2.032 3.557
C -1.330 -1.932 -3.959
C -2.438 -2.432 -3.347
H -0.306 3.870 0.779
C 1.615 2.486 2.025
C 0.627 -1.596 2.662
H 1.341 2.668 -0.624
C 0.290 2.372 -0.661
H -0.171 2.878 -1.508
H 0.802 0.605 -1.751
N -1.171 0.477 -1.183
H -0.320 2.328 2.748
H -1.761 0.404 -0.369
C 0.757 -1.402 0.183
C -1.409 -0.536 -2.104
H 1.290 -1.702 -0.721
H -1.456 2.558 0.597
H 2.403 -1.844 1.504
H 1.246 -3.165 1.332
C -0.390 2.794 0.636
N 2.702 2.867 2.126
C 1.342 -2.082 1.415
H -0.950 -2.315 -4.893
H 0.137 -0.312 -3.603
N 0.751 -0.144 2.756
H -0.945 0.305 1.569
C 0.805 0.116 0.331
C 0.133 0.543 1.637
C -0.734 -0.845 -3.254
H -3.087 -3.227 -3.668
H -0.280 -1.725 0.054
C 0.222 2.061 1.838
SMILES: N#C[C@H]1CC[C@H](Nc2cccs2)[C@@H]2CCCN[C@H]21

36
C12H17ClFNO3S
H 1.481 1.668 -0.126
H -5.548 1.196 1.182
C -3.332 1.287 0.767
O -0.536 -1.033 -2.707
S -1.245 -0.285 -1.723
H 0.997 1.232 -1.756
C 1.149 -0.452 -0.395
C -4.563 0.778 1.293
H 1.350 -1.188 -1.178
H 1.689 -1.818 1.201
C 3.074 0.855 -1.322
H 3.931 1.171 0.623
C -0.368 -0.562 -0.125
H -2.722 -1.935 -1.524
H -3.319 -0.457 -0.945
O -2.900 -0.572 1.921
C -2.357 0.429 1.171
C -4.239 -0.344 1.980
Cl -0.728 -2.261 0.339
H 3.179 0.151 -2.153
H 4.060 -1.195 1.289
H -0.575 1.404 0.662
C -0.887 0.402 0.952
H 3.607 -1.711 -0.331
F 1.877 0.074 1.826
H -3.183 2.157 0.152
H 3.391 1.831 -1.692
O -1.418 1.128 -1.834
C 3.482 -0.916 0.408
H -0.382 0.153 1.883
C 3.959 0.415 -0.163
C 1.605 0.920 -0.911
N -2.729 -0.930 -1.619
H -4.811 -1.054 2.549
H 4.997 0.326 -0.486
C 2.017 -0.865 0.791
SMILES: NS(=O)(=O)[C@](Cl)(Cc1ccco1)[C@H]1CCCC[C@H]1F

31
C10H19NS
C -1.669 0.278 -1.709
H -2.581 -0.114 -1.245
H 2.414 0.450 0.435
S 0.621 -1.601 -0.484
C -0.636 -2.026 -1.711
H 1.059 0.975 -1.758
H -1.193 -0.747 0.784
H -0.512 -2.134 2.364
C 0.038 -1.500 3.069
H -1.770 -1.156 -3.303
H -1.363 1.514 -0.005
H -0.196 -2.812 -2.323
C 1.720 1.120 0.953
H -0.173 -0.455 -3.092
H 0.503 -2.144 3.813
H -0.107 0.978 2.051
H 0.055 2.419 -1.797
H -1.977 1.102 -2.356
H 2.257 1.551 1.798
H 1.746 -1.259 2.001
C 0.425 1.622 -1.148
C 0.556 0.302 1.496
C -0.303 -0.277 0.356
H 0.647 2.935 0.540
C -1.045 -0.829 -2.554
H 2.112 2.748 -0.405
N 1.060 -0.668 2.456
H -1.503 -2.447 -1.195
C -0.758 0.825 -0.608
C 1.252 2.207 -0.009
H -0.678 -0.858 3.586
SMILES: CN[C@H]1CCC[C@H]2CCCS[C@H]21